## Computed vibrations (gas phase, harmonic)

### C[Si](C)(C)NC(=O)c1nccnc1B(O)O, C8H14BN3O3Si

Harmonic vibrations (cm^-1): 27, 39, 59, 66, 97, 116, 126, 140, 157, 160, 164, 172, 194, 196, 233, 261, 278, 299, 326, 331, 441, 454, 489, 542, 554, 567, 623, 643, 658, 660, 683, 704, 708, 740, 744, 754, 782, 823, 844, 865, 874, 884, 887, 905, 994, 1007, 1033, 1078, 1105, 1171, 1193, 1235, 1289, 1291, 1295, 1298, 1364, 1418, 1430, 1453, 1462, 1464, 1464, 1471, 1481, 1486, 1516, 1575, 1606, 1718, 3029, 3031, 3032, 3112, 3113, 3114, 3115, 3127, 3129, 3178, 3195, 3558, 3858, 3902
Zero-point energy: 602 kJ/mol
Entropy at 298.15 K (vibrations below 60 cm^-1 counted as 60): 578.2 J/(mol K)
Rotational constants (GHz): 0.756, 0.297, 0.239

### C[Si](C)(C)NC(=O)c1ncnc(C#N)c1F, C9H11FN4OSi

Harmonic vibrations (cm^-1): 21, 35, 65, 78, 83, 127, 141, 157, 160, 165, 168, 178, 196, 222, 256, 265, 286, 295, 370, 405, 429, 483, 534, 603, 609, 630, 650, 652, 684, 703, 709, 734, 745, 754, 782, 827, 835, 873, 874, 881, 889, 939, 978, 1174, 1208, 1224, 1291, 1292, 1295, 1299, 1305, 1434, 1454, 1462, 1463, 1464, 1471, 1472, 1481, 1490, 1589, 1616, 1743, 2295, 3030, 3032, 3033, 3113, 3113, 3115, 3116, 3128, 3130, 3212, 3566
Zero-point energy: 512 kJ/mol
Entropy at 298.15 K (vibrations below 60 cm^-1 counted as 60): 563.3 J/(mol K)
Rotational constants (GHz): 1.187, 0.227, 0.203

### C[Si](C)(C)NC(=O)c1nnc(S(=O)(=O)Nc2nnsn2)nc1O, C8H12N8O4S2Si

Harmonic vibrations (cm^-1): 12, 20, 32, 43, 47, 62, 77, 106, 110, 130, 141, 148, 159, 161, 166, 180, 194, 223, 236, 247, 264, 280, 294, 306, 332, 350, 357, 400, 465, 468, 482, 540, 545, 580, 593, 625, 633, 637, 686, 688, 694, 704, 712, 726, 734, 748, 752, 759, 783, 783, 843, 846, 847, 877, 880, 888, 894, 917, 930, 1011, 1061, 1102, 1140, 1183, 1209, 1241, 1293, 1295, 1301, 1303, 1319, 1352, 1427, 1440, 1454, 1461, 1462, 1465, 1471, 1479, 1480, 1482, 1530, 1559, 1574, 1618, 1708, 3032, 3033, 3034, 3115, 3115, 3117, 3117, 3129, 3130, 3222, 3542, 3597
Zero-point energy: 622 kJ/mol
Entropy at 298.15 K (vibrations below 60 cm^-1 counted as 60): 686.8 J/(mol K)
Rotational constants (GHz): 0.399, 0.098, 0.090